Bonds broken and formed, calculated (isolated molecules, 298.15 K, bond dissociation enthalpies in kcal/mol, ±0.6 kcal/mol):

BrCNc1cccc(Br)c1 + CCl → C + ClC(Br)Nc1cccc(Br)c1
Broken: H-C in BrCNc1cccc(Br)c1 96.2, C-Cl in CCl 83.6
Formed: H-C in C 104.7, C-Cl in ClC(Br)Nc1cccc(Br)c1 75.7
ΔH = 179.8 - 180.4 = -0.6 kcal/mol

C#CCNc1cccc(-c2ccccc2)c1 + OO → C#CO + OCNc1cccc(-c2ccccc2)c1
Broken: C-C in C#CCNc1cccc(-c2ccccc2)c1 114.4, O-O in OO 50.1
Formed: C-O in C#CO 122.4, C-O in OCNc1cccc(-c2ccccc2)c1 90.0
ΔH = 164.5 - 212.4 = -47.9 kcal/mol

C#CCNc1cccc(C(C)=O)c1 + [H][H] → C#CCNc1cccc(C=O)c1 + C
Broken: C-C in C#CCNc1cccc(C(C)=O)c1 84.9, H-H in [H][H] 104.1
Formed: C-H in C#CCNc1cccc(C=O)c1 91.1, C-H in C 104.7
ΔH = 189.0 - 195.8 = -6.8 kcal/mol

C#CCNc1cccc(C2CC2)c1 + N → NC1CC1 + C#CCNc1ccccc1
Broken: C-C in C#CCNc1cccc(C2CC2)c1 112.3, N-H in N 107.2
Formed: C-N in NC1CC1 95.6, C-H in C#CCNc1ccccc1 112.4
ΔH = 219.5 - 208.0 = 11.5 kcal/mol